Reaction energies (computed, isolated molecules, 298.15 K, from a machine-learned potential, ±0.6 kcal/mol)

reaction: type | heat of reaction (kcal/mol)
CN(C)CC(N)CC=O + water (O) = CN(C)CC(N)CC(O)O: hydration of the carbonyl group | -8.1
CN(C)CC(N)CC=O + methanol (CO) = COC(O)CC(N)CN(C)C: addition of methanol to the carbonyl group | -13.9